Heats of reaction (computed, isolated molecules, 298.15 K, ±3 kJ/mol)

reaction: type | heat of reaction (kJ/mol) | ΔG (kJ/mol)
NC(C(=O)O)C1CCC1 + methane, C ⇌ acetic acid, CC(=O)O + aminomethylcyclobutane, NCC1CCC1: exchange of groups with methane | 20 | 7
O=c1ccn(C2CO2)cc1 + nitric acid, O[N+](=O)[O-] ⇌ O=c1ccn(C2CO2)cc1[N+](=O)[O-] + water, O: nitration of the aromatic ring with nitric acid | -100 | -95
COC(=O)CC(=O)CCN + water, O ⇌ COC(=O)CC(O)(O)CCN: hydration of the carbonyl group | -39 | 14
COCC=CCCN + hydrogen bromide, Br ⇌ COCC(Br)CCCN: addition of hydrogen bromide to the C=C bond | -73 | -30
C#CCNC(=O)CO ⇌ C#CCNC(=O)C=O + hydrogen, [H][H]: loss of hydrogen from the alcohol | 88 | 53
C=Cc1cccc(C(=O)OCN(C)C)c1 + hydrogen bromide, Br ⇌ CN(C)COC(=O)c1cccc(CCBr)c1: addition of hydrogen bromide to the C=C bond | -63 | -18